## Effects of one substituent, calculated (isolated molecules, 298.15 K, machine-learned potential, ±0.5 kcal/mol)

### Bond dissociation enthalpy

substituent: molecule, product, bond dissociation enthalpy (kcal/mol)
- dimethylphosphino: C#Cc1cccc(P(C)C)c1, C#Cc1[c]c(P(C)C)ccc1 + [H], 112.6
- vinyl: C#Cc1cccc(C=C)c1, C#Cc1[c]c(C=C)ccc1 + [H], 113.4
- isopropenyl: C#Cc1cccc(C(=C)C)c1, C#Cc1[c]c(C(=C)C)ccc1 + [H], 113.0
- carbamoyl: C#Cc1cccc(C(N)=O)c1, C#Cc1[c]c(C(N)=O)ccc1 + [H], 112.0
- 2-hydroxyethyl: C#Cc1cccc(CCO)c1, C#Cc1[c]c(CCO)ccc1 + [H], 113.8
- carboxymethyl: C#Cc1cccc(CC(=O)O)c1, C#Cc1[c]c(CC(=O)O)ccc1 + [H], 114.0
- methoxycarbonyl: C#Cc1cccc(C(=O)OC)c1, C#Cc1[c]c(C(=O)OC)ccc1 + [H], 115.0
- H: ethynylbenzene (C#Cc1ccccc1), C#Cc1[c]cccc1 + [H], 113.9

### Deprotonation enthalpy

substituent: molecule, product, deprotonation enthalpy (kcal/mol)
- 2-thienyl: NC(=O)C(C=O)Cc1cccs1, NC(=O)[C-](C=O)Cc1cccs1, 332.7
- silyl: NC(=O)C(C=O)C[SiH3], NC(=O)[C-](C=O)C[SiH3], 332.7
- vinyl: C=CCC(C=O)C(N)=O, C=CC[C-](C=O)C(N)=O, 335.1
- fluoromethyl: NC(=O)C(C=O)CCF, NC(=O)[C-](C=O)CCF, 331.7
- H: CC(C=O)C(N)=O, C[C-](C=O)C(N)=O, 337.9
- 2-hydroxyethyl: NC(=O)C(C=O)CCCO, NC(=O)[C-](C=O)CCCO, 329.8

### Proton affinity

substituent: molecule, product, proton affinity (kcal/mol)
- acetyl: CC(=O)c1csc(C(C)=O)n1, CC(=O)c1csc(C(C)=O)[nH+]1, 212.2
- formyl: CC(=O)c1nc(C=O)cs1, CC(=O)c1[nH+]c(C=O)cs1, 208.5
- methoxy: COc1csc(C(C)=O)n1, COc1csc(C(C)=O)[nH+]1, 216.1
- trifluoromethyl: CC(=O)c1nc(C(F)(F)F)cs1, CC(=O)c1[nH+]c(C(F)(F)F)cs1, 203.5
- methoxycarbonyl: COC(=O)c1csc(C(C)=O)n1, COC(=O)c1csc(C(C)=O)[nH+]1, 214.6
- chloro: CC(=O)c1nc(Cl)cs1, CC(=O)c1[nH+]c(Cl)cs1, 208.1
- hydroxy: CC(=O)c1nc(O)cs1, CC(=O)c1[nH+]c(O)cs1, 211.0
- methyl: CC(=O)c1nc(C)cs1, CC(=O)c1[nH+]c(C)cs1, 217.5